## Acidities, calculated (gas phase, 298.15 K, ±0.02 eV)

### CC(=O)c1ccc2cc(C(F)(F)F)oc2c1

ion formed: atom, deprotonation enthalpy (eV)
[CH2-]C(=O)c1ccc2cc(C(F)(F)F)oc2c1: C, 15.428

### COC(=O)C1CN(C(F)(F)F)CCO1

COC(=O)[C-]1CN(C(F)(F)F)CCO1: C, 15.761

### C#Cc1cnsc1

[C-]#Cc1cnsc1: C, 15.889

### CC(CCC(N)=O)C(=O)O

CC(CCC(N)=O)C(=O)[O-]: O, 14.312
CC(C[CH-]C(N)=O)C(=O)O: C, 15.339
C[C-](CCC(N)=O)C(=O)O: C, 15.347

### CS(=O)(=O)c1cc(CN)ccn1

[CH2-]S(=O)(=O)c1cc(CN)ccn1: C, 15.757
CS(=O)(=O)c1cc(C[NH-])ccn1: N, 16.297

### C=Cn1c(OC)cc(N(O)C(F)F)c1C(F)(F)F

C=Cn1c(OC)cc(N([O-])C(F)F)c1C(F)(F)F: O, 15.203

### CC#CCC(=O)OC(C)C[SiH3]

CC#C[CH-]C(=O)OC(C)C[SiH3]: C, 15.327

### CN(C)c1cccc(C=CCCN)c1

CN(C)c1cccc(C=CCC[NH-])c1: N, 16.747

### NCCC=CCCO

NCCC=CCC[O-]: O, 15.929

### CC(=O)OCNCO

[CH2-]C(=O)OCNCO: C, 15.597
CC(=O)OCNC[O-]: O, 15.850